## Conformers, computed (isolated molecules, atoms numbered as in the SMILES, hydrogens last, machine-learned potential, ±0.4 kJ/mol)

### FC(F)[C@@H]1COCC[C@H]2CCCN[C@H]21

conformer: shape | relative energy (kJ/mol)
- 1: F1-C2-C4-C5 -58°; C8 on C9 axial; C4 on C14 equatorial | 0.00
- 2: F1-C2-C4-C5 -157°; C8 on C9 axial; C4 on C14 equatorial | 8.19
- 3: F1-C2-C4-C5 73°; C8 on C9 axial; C4 on C14 equatorial | 13.34
- 4: F1-C2-C4-C5 55°; C8 on C9 axial; C4 on C14 equatorial | 16.81
- 5: F1-C2-C4-C5 -46°; C8 on C9 axial; C4 on C14 equatorial | 18.83

### CCOc1nnc2c(n1)[C@@H]([N+](=O)[O-])C[C@@H](CC)C2

- 1: C1-C2-O3-C4 -179°; C2-O3-C4-N5 1°; C8-C10-N11-O12 52°; C14-C15-C16-C17 -178° | 0.00
- 2: C1-C2-O3-C4 -179°; C2-O3-C4-N5 0°; C8-C10-N11-O12 -131°; C14-C15-C16-C17 -68° | 0.50
- 3: C1-C2-O3-C4 -180°; C2-O3-C4-N5 179°; C8-C10-N11-O12 -126°; C14-C15-C16-C17 -179° | 0.72
- 4: C1-C2-O3-C4 -78°; C2-O3-C4-N5 177°; C8-C10-N11-O12 54°; C14-C15-C16-C17 -178° | 1.03
- 5: C1-C2-O3-C4 80°; C2-O3-C4-N5 2°; C8-C10-N11-O12 -131°; C14-C15-C16-C17 -178° | 1.66

### C#CCN(C)C(=O)CC1CC1

- 1: C2-C3-N4-C5 65°; C3-N4-C6-O7 -6°; N4-C6-C8-C9 -80°; C6-C8-C9-C10 -144° | 0.00
- 2: C2-C3-N4-C5 78°; C3-N4-C6-O7 169°; N4-C6-C8-C9 176°; C6-C8-C9-C10 -158° | 0.33
- 3: C2-C3-N4-C5 63°; C3-N4-C6-O7 -8°; N4-C6-C8-C9 175°; C6-C8-C9-C10 -159° | 0.44
- 4: C2-C3-N4-C5 64°; C3-N4-C6-O7 -9°; N4-C6-C8-C9 -176°; C6-C8-C9-C10 89° | 0.45
- 5: C2-C3-N4-C5 76°; C3-N4-C6-O7 165°; N4-C6-C8-C9 -175°; C6-C8-C9-C10 89° | 0.96

### c1ccc([C@@H]2CCC[C@@H](c3ccccc3)C2)cc1

- 1: C3-C4-C5-C6 59°; C8-C9-C10-C11 178°; C4 on C5 equatorial; C10 on C9 axial | 0.00
- 2: C3-C4-C5-C6 129°; C8-C9-C10-C11 59°; C4 on C5 axial; C10 on C9 equatorial | 0.18
- 3: C3-C4-C5-C6 56°; C8-C9-C10-C11 58°; C4 on C5 axial; C10 on C9 equatorial | 6.93

### CC(=O)NC(=O)NCc1ccccc1

- 1: C1-C2-N4-C5 179°; C2-N4-C5-O6 -177°; N4-C5-N7-C8 -176°; C5-N7-C8-C9 93°; N7-C8-C9-C10 106°; hydrogen bond N7-H···O3 1.90 Å | 0.00
- 2: C1-C2-N4-C5 -175°; C2-N4-C5-O6 176°; N4-C5-N7-C8 175°; C5-N7-C8-C9 -86°; N7-C8-C9-C10 83°; hydrogen bond N7-H···O3 1.89 Å | 0.04
- 3: C1-C2-N4-C5 179°; C2-N4-C5-O6 177°; N4-C5-N7-C8 175°; C5-N7-C8-C9 -87°; N7-C8-C9-C10 82°; hydrogen bond N7-H···O3 1.89 Å | 0.15
- 4: C1-C2-N4-C5 180°; C2-N4-C5-O6 179°; N4-C5-N7-C8 179°; C5-N7-C8-C9 164°; N7-C8-C9-C10 -70°; hydrogen bond N7-H···O3 1.91 Å | 3.97
- 5: C1-C2-N4-C5 177°; C2-N4-C5-O6 -178°; N4-C5-N7-C8 -179°; C5-N7-C8-C9 -163°; N7-C8-C9-C10 87°; hydrogen bond N7-H···O3 1.91 Å | 4.20

### COC(=O)[C@@H]1C[C@@H]([C@@](C)(C(F)F)[C@H]2CC[C@H](N)[C@@H](F)O2)CO1

- 1: C1-O2-C3-O4 -1°; O2-C3-C5-C6 -92°; C6-C7-C8-C9 -68°; C7-C8-C10-F11 -63°; C7-C8-C13-C14 59°; C8 on C13 equatorial; N17 on C16 equatorial; F19 on C18 equatorial | 0.00
- 2: C1-O2-C3-O4 3°; O2-C3-C5-C6 -162°; C6-C7-C8-C9 -65°; C7-C8-C10-F11 -61°; C7-C8-C13-C14 58°; C8 on C13 equatorial; N17 on C16 equatorial; F19 on C18 equatorial | 2.75
- 3: C1-O2-C3-O4 3°; O2-C3-C5-C6 -166°; C6-C7-C8-C9 60°; C7-C8-C10-F11 -68°; C7-C8-C13-C14 -45°; C8 on C13 equatorial; N17 on C16 equatorial; F19 on C18 equatorial | 3.64
- 4: C1-O2-C3-O4 3°; O2-C3-C5-C6 -176°; C6-C7-C8-C9 49°; C7-C8-C10-F11 174°; C7-C8-C13-C14 166°; C8 on C13 equatorial; N17 on C16 equatorial; F19 on C18 equatorial | 3.82
- 5: C1-O2-C3-O4 -1°; O2-C3-C5-C6 89°; C6-C7-C8-C9 -171°; C7-C8-C10-F11 -50°; C7-C8-C13-C14 171°; C8 on C13 equatorial; N17 on C16 equatorial; F19 on C18 equatorial | 6.87